Calculated binding of pairs of molecules (gas phase, best geometry found, against the relaxed molecules far apart, ±0.1 kcal/mol):

pair	binding energy (kcal/mol)	closest contact
Cl with C=C	2.9	H···C 2.47 Å
C#CCC(=C)O with CCl	4.6	H···Cl 2.47 Å
C[S@@](=O)CCN with S	4.9	O···H 2.07 Å
O=CCCC=O with COC=O	5.1	O···H 2.36 Å
O=C(Br)[C@@H]1CO1 with CN(C)C	7.8	H···H 2.60 Å
CC(N)=O with Nc1ccccc1	8.6	O···H 2.04 Å